## Computed electron affinities of radicals (isolated molecules, 298.15 K, ±0.5 kcal/mol)

{"radical": "N#C[CH]NC(=O)C(N)C#N", "anion": "N#C[CH-]NC(=O)C(N)C#N", "electron_affinity_kcal_per_mol": 49.7}
{"radical": "N#CC[N]C(=O)C(N)C#N", "anion": "N#CC[N-]C(=O)C(N)C#N", "electron_affinity_kcal_per_mol": 95.2}
{"radical": "N#CCNC(=O)[C](N)C#N", "anion": "N#CCNC(=O)[C-](N)C#N", "electron_affinity_kcal_per_mol": 59.3}
{"radical": "N#C[CH]NC(=O)C(N)C(=O)O", "anion": "N#C[CH-]NC(=O)C(N)C(=O)O", "electron_affinity_kcal_per_mol": 49.1}
{"radical": "N#CC[N]C(=O)C(N)C(=O)O", "anion": "N#CC[N-]C(=O)C(N)C(=O)O", "electron_affinity_kcal_per_mol": 99.7}
{"radical": "N#CCNC(=O)[C](N)C(=O)O", "anion": "N#CCNC(=O)[C-](N)C(=O)O", "electron_affinity_kcal_per_mol": 55.5}
{"radical": "N#C[CH]NC(=O)C(N)C(F)(F)F", "anion": "N#C[CH-]NC(=O)C(N)C(F)(F)F", "electron_affinity_kcal_per_mol": 46.8}
{"radical": "N#CC[N]C(=O)C(N)C(F)(F)F", "anion": "N#CC[N-]C(=O)C(N)C(F)(F)F", "electron_affinity_kcal_per_mol": 91.3}
{"radical": "N#CCNC(=O)[C](N)C(F)(F)F", "anion": "N#CCNC(=O)[C-](N)C(F)(F)F", "electron_affinity_kcal_per_mol": 49.2}
{"radical": "N#C[CH]NC(=O)C(N)C1CC1", "anion": "N#C[CH-]NC(=O)C(N)C1CC1", "electron_affinity_kcal_per_mol": 34.4}
{"radical": "N#CC[N]C(=O)C(N)C1CC1", "anion": "N#CC[N-]C(=O)C(N)C1CC1", "electron_affinity_kcal_per_mol": 82.9}
{"radical": "N#CCNC(=O)[C](N)C1CC1", "anion": "N#CCNC(=O)[C-](N)C1CC1", "electron_affinity_kcal_per_mol": 33.8}